## Tautomeric equilibria (computed, isolated molecules, 298.15 K, from a machine-learned potential, ±1.7 kJ/mol)

tautomer A: tautomer B | ΔH (A to B) (kJ/mol) | ΔG (A to B) (kJ/mol)
OC=C1CCCC(O)N1: O=CC1CCCC(O)N1 | -19.3 | -20.2